## Geometry (computed, isolated molecules, Å, at the energy minimum)

19
C5H4BF3N4O2
H 2.0932 3.6213 -0.1609
N -1.8117 2.4169 0.9535
N -0.5781 1.9336 0.5435
F -1.5955 -4.8195 -0.1688
H 1.7772 -3.1023 -1.0117
N -0.2823 4.0997 0.7722
N 1.6089 2.7882 0.1219
O -0.6565 -2.8646 -0.1847
F -0.3850 -4.2821 -1.8645
C -0.5287 -4.1475 -0.5432
B 0.3427 -1.9143 -0.3769
O 1.5780 -2.1796 -0.8427
C -0.3381 0.6498 0.2614
C -0.0272 -0.4861 -0.0232
C -1.5580 3.6951 1.0691
H 1.8331 1.9533 -0.3925
F 0.5462 -4.7226 0.0191
C 0.3054 2.9765 0.4483
H -2.3234 4.3841 1.3801
SMILES: Nc1ncnn1C#CB(O)OC(F)(F)F

18
C4H12N2
N 0.6256 -0.4574 -1.2936
C 0.1032 -0.4593 1.1689
H 0.2369 -1.3937 -1.3158
H -1.9359 -0.2432 -0.6867
H -1.8141 1.2016 0.3177
H 2.0142 -1.4626 0.9252
H 1.4992 -1.3018 2.5966
H 1.6262 -0.5593 -1.1973
H -0.4892 -1.3752 1.0773
C -1.3592 0.6800 -0.5255
H -2.2830 1.7336 -2.0179
H 2.1164 0.1024 1.7306
H -0.3882 0.1552 1.9271
H 0.6446 1.2073 -0.0742
C 0.0627 0.2860 -0.1629
N -1.3454 1.5698 -1.6791
H -0.8265 1.1167 -2.4210
C 1.5124 -0.8003 1.6304
SMILES: CC[C@@H](N)CN

26
C8H12N2O3S
H -0.5229 2.9207 -2.7940
N 1.5442 -0.9492 -1.4157
H 2.1623 -2.1021 0.8495
H 2.5570 -0.6022 1.6958
H -0.8004 -2.1421 1.5571
H 0.8254 1.1967 1.9926
H 1.4617 -1.7708 2.4431
O -1.9703 -0.1124 -0.5351
H -1.6270 2.1540 -1.6093
C 0.0508 0.4578 1.7911
O -2.6994 -2.1804 -0.0991
C 0.9903 1.1443 -1.0830
N 1.8285 -0.3492 -2.4842
S 0.4774 2.7328 -0.6048
C -1.7715 -1.2033 -0.0646
C 1.0071 -0.0791 -0.4862
H -0.8148 0.9759 1.3891
H -0.2231 -0.0099 2.7381
O 1.5052 1.0105 -2.3231
C 1.7640 -1.3223 1.4962
H -1.3240 3.9094 -1.5560
C -0.8913 2.9358 -1.7731
H -0.1160 -2.4917 -0.0134
C -0.5148 -1.6865 0.6072
H -3.4635 -1.8146 -0.5623
C 0.5652 -0.6221 0.8442
SMILES: CSc1onnc1C(C)(C)CC(=O)O

16
C8H6FN
H -2.1475 -0.2231 -0.8262
N 2.8507 0.8894 -3.1761
F -1.0788 -0.6032 3.0436
C -1.6775 -0.5219 1.8025
H 1.0082 -0.1237 2.0618
C -0.1993 0.1939 -1.5982
C -1.1005 -0.0905 -0.5861
C 0.6764 -0.0344 1.0389
H -2.4407 0.2550 1.8526
C 1.5882 0.2518 0.0304
H -0.5298 0.2837 -2.6225
H -2.1602 -1.4790 1.6040
C -0.6691 -0.2073 0.7354
C 2.0926 0.6562 -2.3321
C 1.1525 0.3651 -1.2886
H 2.6346 0.3881 0.2607
SMILES: N#Cc1ccc(CF)cc1

26
C9H11FN2O2S
C 0.0203 -1.6746 0.9293
H -1.5366 -1.0821 -0.2632
H -1.1287 1.4202 -2.9419
C -1.1934 1.6367 0.9793
O -2.1626 1.1917 1.7783
O -0.9788 2.8065 0.8066
H -2.1345 0.2186 1.7135
H 1.7548 -0.2785 -1.3159
C 1.0080 0.4708 1.1547
H 0.4308 1.8702 -1.1245
S 1.4409 -3.4778 1.5950
H 1.0444 0.2126 -2.8495
N -0.0232 -2.9778 0.9897
C 1.1934 -1.0009 1.3419
N -0.9693 -0.7801 0.5172
H 0.3144 -1.0919 -1.9212
C -0.3317 0.5455 0.3353
C -0.0706 0.8992 -1.1400
H -1.9881 1.8759 -1.4533
C 2.1156 -1.9087 1.7626
H 1.8136 0.9573 0.6080
C 0.8136 -0.1272 -1.8408
H 3.1150 -1.7588 2.1370
F -2.0959 -0.0603 -1.9885
C -1.3521 1.1252 -1.9180
H 0.9007 0.9884 2.1085
SMILES: C[C@@H](CF)[C@]1(C(=O)O)Cc2csnc2N1